## Computed enthalpies of isomers (isolated molecules, 298.15 K)

### C11H15NO3 (±1 kJ/mol)

| isomer | ΔH relative to the lowest isomer listed (kJ/mol) |
| --- | --- |
| Nc1ccc([C@@H](O)[C@H](O)C[C@H]2CO2)cc1 | 0 |
| Nc1ccc([C@@H](O)[C@@H](O)C[C@H]2CO2)cc1 | 1 |
| Nc1ccc([C@@H](O)[C@@H](O)C[C@@H]2CO2)cc1 | 2 |
| Nc1ccc([C@@H](O)[C@H](O)C[C@@H]2CO2)cc1 | 4 |

### C10H14BrClO3 (±1 kJ/mol)

| isomer | ΔH relative to the lowest isomer listed (kJ/mol) |
| --- | --- |
| C#C[C@@H]1C[C@@H](O[C@@H](C)O)C[C@@H](Cl)[C@H](Br)O1 | 8 |
| C#C[C@@H]1C[C@@H](O[C@@H](C)O)C[C@H](Cl)[C@@H](Br)O1 | 0 |
| C#C[C@@H]1C[C@@H](O[C@@H](C)O)C[C@H](Cl)[C@H](Br)O1 | 23 |
| C#C[C@@H]1C[C@@H](O[C@@H](C)O)C[C@@H](Cl)[C@@H](Br)O1 | 20 |

### C10H9F3N4O3S3 (±1.4 kJ/mol)

| isomer | ΔH relative to the lowest isomer listed (kJ/mol) |
| --- | --- |
| NS(=O)(=O)[C@@H]1SC[C@@H](C#CCC(=O)c2n[nH]c(C(F)(F)F)n2)S1 | 14 |
| NS(=O)(=O)[C@@H]1SC[C@H](C#CCC(=O)c2n[nH]c(C(F)(F)F)n2)S1 | 0 |

### C7H10S (±0.8 kJ/mol)

| isomer | ΔH relative to the lowest isomer listed (kJ/mol) |
| --- | --- |
| C/C=C/C=C/C=C/S | 0 |
| C/C=C/C=C/C=C\S | 0 |
| C/C=C/C=C\C=C\S | 6 |
| C/C=C/C=C\C=C/S | 6 |

### C9H15N3 (±2 kJ/mol)

| isomer | ΔH relative to the lowest isomer listed (kJ/mol) |
| --- | --- |
| CC(C)(C)[C@@H]1Cc2[nH]ncc2N1 | 5 |
| c1nnc(CCCC2CCC2)[nH]1 | 25 |
| CC(C)(C)c1cnncc1CN | 30 |
| Cc1cc([C@@H](C)C(C)C)nnn1 | 55 |
| c1n[nH]c(CCCC2CCC2)n1 | 0 |
| CN(C)[C@@H]1C[C@H]1Cn1cccn1 | 100 |

### C9H14ClNS (±0.9 kJ/mol)

| isomer | ΔH relative to the lowest isomer listed (kJ/mol) |
| --- | --- |
| C=C[C@@]12CSCC[C@H]1NC[C@@H]2Cl | 7 |
| C=C[C@@]12CSCC[C@@H]1NC[C@@H]2Cl | 0 |
| C=C[C@@]12CSCC[C@@H]1NC[C@H]2Cl | 4 |
| C=C[C@@]12CSCC[C@H]1NC[C@H]2Cl | 12 |

### C7H8F2N2 (±0.9 kJ/mol)

| isomer | ΔH relative to the lowest isomer listed (kJ/mol) |
| --- | --- |
| C=C[C@@H](C#N)N/C=C\C(F)F | 7 |
| C=C[C@@H](C#N)N/C=C/C(F)F | 0 |

### C7H10N2Si (±1.9 kJ/mol)

| isomer | ΔH relative to the lowest isomer listed (kJ/mol) |
| --- | --- |
| N=C(C[SiH3])c1ccncc1 | 0 |
| C=C(C)c1nccc([SiH3])n1 | 20 |
| C=C(C)c1ccnc([SiH3])n1 | 26 |
| [SiH3][N@@]1C[C@@H]1c1ccncc1 | 36 |
| [SiH3][C@@H]1CN1c1ccncc1 | 103 |